# Conformers (computed, isolated molecules, atoms numbered as in the SMILES, hydrogens last, from a machine-learned potential, ±0.1 kcal/mol)

## CN(C)/C=C/OCC(F)(F)F

conformer: shape, relative energy (kcal/mol)
1: C1-N2-C4-C5 -138°; C4-C5-O6-C7 -4°; C5-O6-C7-C8 -178°; O6-C7-C8-F9 61°, 0.00
2: C1-N2-C4-C5 -9°; C4-C5-O6-C7 -144°; C5-O6-C7-C8 83°; O6-C7-C8-F9 -65°, 0.52
3: C1-N2-C4-C5 139°; C4-C5-O6-C7 -134°; C5-O6-C7-C8 -91°; O6-C7-C8-F9 -179°, 0.69
4: C1-N2-C4-C5 5°; C4-C5-O6-C7 -146°; C5-O6-C7-C8 81°; O6-C7-C8-F9 56°, 0.72
5: C1-N2-C4-C5 5°; C4-C5-O6-C7 -167°; C5-O6-C7-C8 -88°; O6-C7-C8-F9 63°, 0.98

## CN(C)/C=C\OCC(F)(F)F

1: C1-N2-C4-C5 -154°; C4-C5-O6-C7 148°; C5-O6-C7-C8 -84°; O6-C7-C8-F9 -55°, 0.00
2: C1-N2-C4-C5 11°; C4-C5-O6-C7 145°; C5-O6-C7-C8 -86°; O6-C7-C8-F9 -176°, 0.47
3: C1-N2-C4-C5 18°; C4-C5-O6-C7 -151°; C5-O6-C7-C8 -92°; O6-C7-C8-F9 62°, 0.57
4: C1-N2-C4-C5 -155°; C4-C5-O6-C7 -140°; C5-O6-C7-C8 177°; O6-C7-C8-F9 -179°, 0.60
5: C1-N2-C4-C5 -97°; C4-C5-O6-C7 -17°; C5-O6-C7-C8 -169°; O6-C7-C8-F9 -180°, 1.75